Geometry (computed, gas phase, Å, at the energy minimum)

**OCc1ccnc(CO)n1, C6H8N2O2**

Rotational constants (GHz): 2.521, 0.914, 0.677

18
OCc1ccnc(CO)n1 C6H8N2O2
O -2.6066 0.2938 -1.6733
C -1.5331 -0.5447 -1.9935
C -0.4159 -0.4619 -0.9870
C 0.7594 -1.2027 -1.1232
C 1.7126 -1.0426 -0.1417
N 1.5325 -0.2183 0.9016
C 0.3836 0.4392 0.9422
C 0.1684 1.3708 2.1030
O 1.2560 1.3873 2.9866
N -0.6041 0.3551 0.0412
H -2.3709 0.7254 -0.8410
H -1.1317 -0.2810 -2.9765
H -1.8698 -1.5844 -2.0496
H 0.9133 -1.8676 -1.9602
H 2.6519 -1.5778 -0.1745
H -0.7411 1.0604 2.6235
H -0.0135 2.3715 1.7022
H 1.9090 0.7776 2.6204

**OCc1nccc(-c2ccccc2)n1, C11H10N2O**

Rotational constants (GHz): 1.921, 0.362, 0.308

24
OCc1nccc(-c2ccccc2)n1 C11H10N2O
O 1.6809 1.6473 -4.1790
C 0.8496 0.7812 -3.4534
C 0.9491 0.9953 -1.9665
N 1.7559 1.9692 -1.5557
C 1.8378 2.1391 -0.2314
C 1.1268 1.3605 0.6586
C 0.2929 0.3718 0.1251
C -0.5180 -0.5231 0.9776
C -0.9604 -1.7461 0.4679
C -1.7087 -2.6055 1.2602
C -2.0349 -2.2495 2.5652
C -1.6099 -1.0274 3.0746
C -0.8524 -0.1702 2.2867
N 0.2151 0.1918 -1.1968
H 2.1080 2.2159 -3.5253
H -0.1949 0.9192 -3.7446
H 1.1099 -0.2589 -3.6634
H 2.5003 2.9212 0.1149
H 1.2338 1.5027 1.7221
H -0.7069 -2.0079 -0.5486
H -2.0392 -3.5530 0.8594
H -2.6194 -2.9185 3.1802
H -1.8709 -0.7397 4.0830
H -0.5443 0.7844 2.6892

**Oc1ccnc(F)n1, C4H3FN2O**

Rotational constants (GHz): 3.965, 2.003, 1.331

11
Oc1ccnc(F)n1 C4H3FN2O
O 0.1954 2.1879 0.6357
C 0.1322 0.9051 0.2727
C -1.0923 0.3618 -0.1174
C -1.0645 -0.9673 -0.4754
N 0.0547 -1.7124 -0.4585
C 1.1222 -1.0627 -0.0695
F 2.2424 -1.7597 -0.0381
N 1.2523 0.2000 0.3016
H 1.1134 2.3675 0.8718
H -1.9911 0.9550 -0.1316
H -1.9647 -1.4754 -0.7915

**Oc1nccc(S)n1, C4H4N2OS**

Rotational constants (GHz): 3.682, 1.298, 0.960

12
Oc1nccc(S)n1 C4H4N2OS
O 0.7635 0.8525 -2.3508
C 0.3669 0.5576 -1.1088
N 0.1639 1.5768 -0.2813
C -0.2320 1.2370 0.9499
C -0.4185 -0.0725 1.3432
C -0.1684 -1.0450 0.3721
S -0.3766 -2.7349 0.7795
N 0.2254 -0.7409 -0.8605
H 0.8256 1.8132 -2.3910
H -0.4026 2.0537 1.6385
H -0.7370 -0.3298 2.3409
H -0.0102 -3.1676 -0.4319